**Conformers, computed (isolated molecules, atoms numbered as in the SMILES, hydrogens last, from a machine-learned potential, ±0.004 eV)**

**CC#CCSSCCCO**

conformer: shape | relative energy (eV)
- 1: C3-C4-S5-S6 -53°; C4-S5-S6-C7 98°; S5-S6-C7-C8 -165°; S6-C7-C8-C9 85°; C7-C8-C9-O10 -68° | 0.000
- 2: C3-C4-S5-S6 -70°; C4-S5-S6-C7 88°; S5-S6-C7-C8 62°; S6-C7-C8-C9 -178°; C7-C8-C9-O10 -61° | 0.023
- 3: C3-C4-S5-S6 66°; C4-S5-S6-C7 -92°; S5-S6-C7-C8 -63°; S6-C7-C8-C9 -63°; C7-C8-C9-O10 79° | 0.032
- 4: C3-C4-S5-S6 63°; C4-S5-S6-C7 85°; S5-S6-C7-C8 65°; S6-C7-C8-C9 65°; C7-C8-C9-O10 61° | 0.048
- 5: C3-C4-S5-S6 73°; C4-S5-S6-C7 -86°; S5-S6-C7-C8 -61°; S6-C7-C8-C9 176°; C7-C8-C9-O10 179° | 0.060

**CC#CCSSCO**

- 1: C3-C4-S5-S6 78°; C4-S5-S6-C7 -89°; S5-S6-C7-O8 89°; S6-C7-O8-H16 -60° | 0.000
- 2: C3-C4-S5-S6 74°; C4-S5-S6-C7 -85°; S5-S6-C7-O8 -53°; S6-C7-O8-H16 59° | 0.081
- 3: C3-C4-S5-S6 54°; C4-S5-S6-C7 78°; S5-S6-C7-O8 -71°; S6-C7-O8-H16 -54° | 0.112
- 4: C3-C4-S5-S6 -173°; C4-S5-S6-C7 -83°; S5-S6-C7-O8 72°; S6-C7-O8-H16 60° | 0.114
- 5: C3-C4-S5-S6 175°; C4-S5-S6-C7 -95°; S5-S6-C7-O8 55°; S6-C7-O8-H16 -70° | 0.115

**CC#CCSSCP(C)C**

- 1: C3-C4-S5-S6 64°; C4-S5-S6-C7 -90°; S5-S6-C7-P8 158°; S6-C7-P8-C9 48° | 0.000
- 2: C3-C4-S5-S6 -65°; C4-S5-S6-C7 91°; S5-S6-C7-P8 93°; S6-C7-P8-C9 53° | 0.022
- 3: C3-C4-S5-S6 67°; C4-S5-S6-C7 -90°; S5-S6-C7-P8 166°; S6-C7-P8-C9 -79° | 0.038
- 4: C3-C4-S5-S6 67°; C4-S5-S6-C7 -88°; S5-S6-C7-P8 -166°; S6-C7-P8-C9 -178° | 0.060
- 5: C3-C4-S5-S6 179°; C4-S5-S6-C7 -85°; S5-S6-C7-P8 179°; S6-C7-P8-C9 51° | 0.064